Calculated positions (Å), relaxed molecules. Atoms in no particular order

atom x y z
H1 -1.609 4.360 1.864
O2 1.913 -1.834 -0.790
H3 -1.214 0.277 2.130
O4 0.781 -0.699 -2.353
H5 0.909 0.534 0.911
H6 -1.140 -0.892 -0.837
H7 1.502 -2.107 1.255
C8 -0.029 0.512 0.354
H9 -0.088 2.533 2.354
C10 -1.170 0.950 1.270
H11 1.612 -0.461 -4.175
H12 -2.124 0.875 0.742
H13 0.061 1.221 -0.470
C14 -0.362 -1.978 0.843
H15 -2.694 3.216 0.900
H16 -0.438 -2.954 0.355
C17 -0.975 2.351 1.756
C18 1.890 -0.923 -3.235
H19 -1.275 -1.822 1.413
C20 -1.801 3.363 1.493
C21 -0.234 -0.894 -0.226
H22 2.790 -0.466 -2.832
C23 0.931 -1.211 -1.128
O24 0.702 -1.961 1.771
H25 2.058 -1.988 -3.364

Bonds of each atom but hydrogen, with their lengths:
O2: C23 1.211
O4: C18 1.435, C23 1.336
C8: H5 1.091, C10 1.527, H13 1.091, C21 1.535
C10: H3 1.093, C8 1.527, H12 1.093, C17 1.496
C14: H16 1.094, H19 1.088, C21 1.528, O24 1.412
C17: H9 1.085, C10 1.496, C20 1.333
C18: O4 1.435, H11 1.084, H22 1.087, H25 1.086
C20: H1 1.081, H15 1.082, C17 1.333
C21: H6 1.093, C8 1.535, C14 1.528, C23 1.507
C23: O2 1.211, O4 1.336, C21 1.507
O24: H7 0.963, C14 1.412

Double bonds: O2=C23, C17=C20

C21 [C@H]: H6, C14, C23 anticlockwise seen from C8

SMILES: C=CCC[C@H](CO)C(=O)OC

Atoms in the order of the SMILES: C20, C17, C10, C8, C21, C14, O24, C23, O2, O4, C18

atom x y z
H1 -2.222 -1.018 2.413
C2 0.239 -1.738 -0.007
H3 -0.872 0.053 1.986
H4 2.345 1.163 -1.288
C5 0.061 -0.416 -0.687
H6 2.416 2.417 -0.033
H7 2.635 0.723 0.408
H8 -1.301 -2.834 1.028
C9 -1.124 -1.322 -0.517
C10 -0.346 2.233 -1.341
H11 0.444 -0.429 -1.710
P12 0.294 1.245 0.068
C13 -0.951 -1.815 0.885
H14 -0.135 3.288 -1.169
H15 0.108 1.932 -2.287
C16 2.095 1.399 -0.252
H17 -1.427 2.112 -1.410
H18 -1.671 -1.805 -1.307
Cl19 -0.229 -1.640 3.480
C20 -1.178 -0.977 2.113
H21 0.818 -2.567 -0.372

Bonds of each atom but hydrogen, with their lengths:
C2: C5 1.497, C9 1.514, C13 1.489, H21 1.075
C5: C2 1.497, C9 1.501, H11 1.092, P12 1.839
C9: C2 1.514, C5 1.501, C13 1.496, H18 1.075
C10: P12 1.836, H14 1.090, H15 1.092, H17 1.090
P12: C5 1.839, C10 1.836, C16 1.836
C13: C2 1.489, H8 1.087, C9 1.496, C20 1.504
C16: H4 1.092, H6 1.090, H7 1.088, P12 1.836
Cl19: C20 1.791
C20: H1 1.087, H3 1.082, C13 1.504, Cl19 1.791

C13 [C@@H]: H8, C20, C9 clockwise seen from C2

SMILES: CP(C)[C@H]1[C@H]2[C@@H](CCl)[C@H]21

Atoms in the order of the SMILES: C16, P12, C10, C5, C2, C13, C20, Cl19, C9

atom x y z
H1 0.677 -1.930 3.639
H2 3.767 -1.968 -0.862
H3 -2.212 0.273 -2.316
C4 -2.435 1.303 -2.053
O5 2.580 -0.251 -2.034
C6 0.975 -0.333 -0.013
H7 -0.956 0.149 2.081
H8 1.586 -1.539 1.543
H9 1.951 0.442 -2.276
C10 -0.172 -0.566 2.265
O11 -1.111 0.827 -0.017
O12 -2.773 2.287 0.106
C13 0.819 -0.832 1.240
B14 2.241 -0.785 -0.838
C15 -0.103 -1.209 3.441
H16 -0.828 -1.029 4.222
C17 0.071 0.639 -0.655
H18 -1.810 1.949 -2.663
O19 0.342 1.239 -1.674
C20 -2.147 1.571 -0.609
H21 -3.481 1.530 -2.231
O22 3.018 -1.768 -0.297

Bonds of each atom but hydrogen, with their lengths:
C4: H3 1.086, H18 1.086, C20 1.497, H21 1.085
O5: H9 0.967, B14 1.353
C6: C13 1.358, B14 1.577, C17 1.475
C10: H7 1.077, C13 1.450, C15 1.342
O11: C17 1.356, C20 1.406
O12: C20 1.190
C13: C6 1.358, H8 1.086, C10 1.450
B14: O5 1.353, C6 1.577, O22 1.365
C15: H1 1.080, C10 1.342, H16 1.081
C17: C6 1.475, O11 1.356, O19 1.213
O19: C17 1.213
C20: C4 1.497, O11 1.406, O12 1.190
O22: H2 0.959, B14 1.365

Double bonds: C6=C13, C10=C15, O12=C20, C17=O19

C13=C6 Z: C10 and C17 on the same side

SMILES: C=C/C=C(/B(O)O)C(=O)OC(C)=O

Atoms in the order of the SMILES: C15, C10, C13, C6, B14, O22, O5, C17, O19, O11, C20, C4, O12

atom x y z
H1 0.163 0.076 -1.814
C2 -0.249 0.182 0.287
H3 1.096 1.026 1.695
H4 0.568 2.539 -0.036
C5 2.211 -0.169 0.352
H6 2.187 -1.119 0.871
H7 3.319 1.003 -1.055
C8 -2.716 -0.918 -0.353
Cl9 -4.256 -1.598 -0.756
C10 -1.184 -0.076 1.282
F11 4.171 -0.804 -0.712
C12 -2.423 -0.632 0.971
C13 -1.796 -0.666 -1.366
C14 1.094 0.790 0.625
H15 -3.153 -0.835 1.741
H16 -2.049 -0.900 -2.389
H17 -0.951 0.158 2.313
O18 1.335 1.970 -0.129
C19 3.197 0.094 -0.490
C20 -0.564 -0.121 -1.038

Bonds of each atom but hydrogen, with their lengths:
C2: C10 1.390, C14 1.512, C20 1.395
C5: H6 1.083, C14 1.497, C19 1.323
C8: Cl9 1.731, C12 1.386, C13 1.391
Cl9: C8 1.731
C10: C2 1.390, C12 1.393, H17 1.083
F11: C19 1.343
C12: C8 1.386, C10 1.393, H15 1.080
C13: C8 1.391, H16 1.079, C20 1.387
C14: C2 1.512, H3 1.096, C5 1.497, O18 1.421
O18: H4 0.960, C14 1.421
C19: C5 1.323, H7 1.077, F11 1.343
C20: H1 1.081, C2 1.395, C13 1.387

Double bond: C5=C19
Aromatic bonds: C2:C10, C2:C20, C8:C12, C8:C13, C10:C12, C13:C20

C14 [C@H]: H3, C5, C2 anticlockwise seen from O18
C5=C19 E: C14 and F11 on opposite sides

SMILES: O[C@H](/C=C/F)c1ccc(Cl)cc1

Atoms in the order of the SMILES: O18, C14, C5, C19, F11, C2, C10, C12, C8, Cl9, C13, C20